Proton affinities, computed (isolated molecules, 298.15 K, ±3 kJ/mol)

Nc1ccc(C(=O)CCC(=O)F)cc1:

{"ion_formed": "Nc1ccc(C(=[OH+])CCC(=O)F)cc1", "atom": "O", "proton_affinity_kj_per_mol": 920.9}
{"ion_formed": "[NH3+]c1ccc(C(=O)CCC(=O)F)cc1", "atom": "N", "proton_affinity_kj_per_mol": 854.1}

O=C(Br)CCC(=O)c1ccc(C(F)(F)F)cc1:

{"ion_formed": "O=C(Br)CCC(=[OH+])c1ccc(C(F)(F)F)cc1", "atom": "O", "proton_affinity_kj_per_mol": 843.1}

O=C(CCC(=O)C(F)F)c1ccc(Cl)cc1:

{"ion_formed": "O=C(CCC(=[OH+])c1ccc(Cl)cc1)C(F)F", "atom": "O", "proton_affinity_kj_per_mol": 874.0}

O=C(CCC(=O)[N+](=O)[O-])c1ccc(Cl)cc1:

{"ion_formed": "O=C(CCC(=[OH+])c1ccc(Cl)cc1)[N+](=O)[O-]", "atom": "O", "proton_affinity_kj_per_mol": 835.5}